# Conformers (computed, isolated molecules, atoms numbered as in the SMILES, hydrogens last, ±0.004 eV)

## CC(=O)Oc1cc([S@](C)=O)[nH]n1

| conformer | shape | energy above the lowest (eV) |
| --- | --- | --- |
| 1 | C1-C2-O4-C5 179°; C2-O4-C5-C6 0°; C6-C7-S8-C9 -71° | 0.000 |
| 2 | C1-C2-O4-C5 -178°; C2-O4-C5-C6 -24°; C6-C7-S8-C9 51° | 0.147 |
| 3 | C1-C2-O4-C5 6°; C2-O4-C5-C6 -117°; C6-C7-S8-C9 -75° | 0.164 |
| 4 | C1-C2-O4-C5 -5°; C2-O4-C5-C6 117°; C6-C7-S8-C9 -70° | 0.174 |
| 5 | C1-C2-O4-C5 178°; C2-O4-C5-C6 87°; C6-C7-S8-C9 89° | 0.197 |

## Nc1cc(OC(F)(F)F)cnn1

| conformer | shape | energy above the lowest (eV) |
| --- | --- | --- |
| 1 | H13-N1-C2-C3 30°; C3-C4-O5-C6 3°; C4-O5-C6-F7 179° | 0.000 |
| 2 | H13-N1-C2-C3 29°; C3-C4-O5-C6 180°; C4-O5-C6-F7 -180° | 0.024 |

## O=CCSC[N+](=O)[O-]

| conformer | shape | energy above the lowest (eV) |
| --- | --- | --- |
| 1 | O1-C2-C3-S4 -98°; C2-C3-S4-C5 67°; C3-S4-C5-N6 82°; S4-C5-N6-O7 -37° | 0.000 |
| 2 | O1-C2-C3-S4 -2°; C2-C3-S4-C5 60°; C3-S4-C5-N6 71°; S4-C5-N6-O7 -77° | 0.006 |
| 3 | O1-C2-C3-S4 110°; C2-C3-S4-C5 -60°; C3-S4-C5-N6 90°; S4-C5-N6-O7 167° | 0.059 |
| 4 | O1-C2-C3-S4 -126°; C2-C3-S4-C5 -104°; C3-S4-C5-N6 73°; S4-C5-N6-O7 100° | 0.077 |
| 5 | O1-C2-C3-S4 0°; C2-C3-S4-C5 178°; C3-S4-C5-N6 74°; S4-C5-N6-O7 96° | 0.084 |

## FC(F)(F)O[C@H]1CC[C@H]2CCCC[C@H]2C[C@@H](C(F)(F)F)C1

| conformer | shape | energy above the lowest (eV) |
| --- | --- | --- |
| 1 | F1-C2-O5-C6 57°; C2-O5-C6-C7 133°; C15-C16-C17-F18 -177°; C8 on C9 axial; C15 on C14 equatorial | 0.000 |
| 2 | F1-C2-O5-C6 62°; C2-O5-C6-C7 106°; C15-C16-C17-F18 63°; C8 on C9 equatorial; C15 on C14 axial | 0.008 |
| 3 | F1-C2-O5-C6 159°; C2-O5-C6-C7 64°; C15-C16-C17-F18 -57°; C8 on C9 equatorial; C15 on C14 axial | 0.042 |
| 4 | F1-C2-O5-C6 -42°; C2-O5-C6-C7 168°; C15-C16-C17-F18 63°; C8 on C9 equatorial; C15 on C14 axial | 0.053 |

## FC(F)(F)O[C@H]1CC[C@H]2CCCC[C@@H]2C[C@@H](C(F)(F)F)C1

| conformer | shape | energy above the lowest (eV) |
| --- | --- | --- |
| 1 | F1-C2-O5-C6 -58°; C2-O5-C6-C7 110°; C15-C16-C17-F18 -56°; C8 on C9 equatorial; C15 on C14 equatorial | 0.000 |
| 2 | F1-C2-O5-C6 -39°; C2-O5-C6-C7 168°; C15-C16-C17-F18 64°; C8 on C9 equatorial; C15 on C14 equatorial | 0.054 |
| 3 | F1-C2-O5-C6 56°; C2-O5-C6-C7 133°; C15-C16-C17-F18 -177°; C8 on C9 equatorial; C15 on C14 equatorial | 0.061 |
| 4 | F1-C2-O5-C6 -79°; C2-O5-C6-C7 68°; C15-C16-C17-F18 -58°; C8 on C9 equatorial; C15 on C14 equatorial | 0.114 |

## FC(F)(F)O[C@H]1CC[C@@H]2CCCC[C@H]2C[C@H](C(F)(F)F)C1

| conformer | shape | energy above the lowest (eV) |
| --- | --- | --- |
| 1 | F1-C2-O5-C6 -62°; C2-O5-C6-C7 125°; C15-C16-C17-F18 -67°; C8 on C9 equatorial; C15 on C14 equatorial | 0.000 |
| 2 | F1-C2-O5-C6 43°; C2-O5-C6-C7 65°; C15-C16-C17-F18 53°; C8 on C9 equatorial; C15 on C14 equatorial | 0.032 |
| 3 | F1-C2-O5-C6 -55°; C2-O5-C6-C7 98°; C15-C16-C17-F18 177°; C8 on C9 equatorial; C15 on C14 equatorial | 0.047 |
| 4 | F1-C2-O5-C6 63°; C2-O5-C6-C7 102°; C15-C16-C17-F18 -62°; C8 on C9 equatorial; C15 on C14 equatorial | 0.080 |
| 5 | F1-C2-O5-C6 -61°; C2-O5-C6-C7 136°; C15-C16-C17-F18 57°; C8 on C9 equatorial; C15 on C14 equatorial | 0.088 |